**Calculated acidities (gas phase, 298.15 K, machine-learned potential, ±0.4 kcal/mol)**

Nc1csc(C2CC2)n1

ion formed,atom,deprotonation enthalpy (kcal/mol)
[NH-]c1csc(C2CC2)n1,N,367.8

O=C(S)C1CO1

ion formed,atom,deprotonation enthalpy (kcal/mol)
O=C([S-])C1CO1,S,331.3
O=C(S)[C-]1CO1,C,370.4